Calculated positions (nm) and forces (kJ/mol/nm, ±9), distorted molecules. Atoms in the order of the SMILES, hydrogens last

# CP(C)COC(=N)Cc1ccc(F)cc1

Energy above the relaxed shape: 70.2 kJ/mol

{"atoms": ["C", "P", "C", "C", "O", "C", "N", "C", "C", "C", "C", "C", "F", "C", "C", "H", "H", "H", "H", "H", "H", "H", "H", "H", "H", "H", "H", "H", "H", "H"],
 "positions": [[-0.0492, 0.1289, 0.1889], [0.1264, 0.1789, 0.206], [0.2043, 0.0127, 0.2092], [0.1646, 0.2266, 0.032], [0.127, 0.1285, -0.0664], [0.0162, 0.1522, -0.1388], [-0.0508, 0.2594, -0.1275], [-0.0131, 0.0335, -0.2273], [-0.0582, -0.0846, -0.1448], [-0.1923, -0.0985, -0.1094], [-0.2346, -0.2031, -0.0283], [-0.1402, -0.2934, 0.017], [-0.1752, -0.3827, 0.0861], [-0.0064, -0.2831, -0.016], [0.0338, -0.1778, -0.0974], [-0.0832, 0.0885, 0.2843], [-0.0628, 0.0529, 0.112], [-0.1101, 0.2158, 0.1644], [0.1695, -0.0496, 0.1268], [0.1794, -0.0361, 0.3035], [0.3126, 0.0226, 0.2042], [0.2727, 0.2375, 0.0231], [0.1169, 0.3216, 0.0089], [-0.1294, 0.2579, -0.1914], [-0.0899, 0.0613, -0.2992], [0.0776, 0.0081, -0.282], [-0.2649, -0.0266, -0.1451], [-0.3382, -0.215, -0.0002], [0.0639, -0.3561, 0.0214], [0.1383, -0.1676, -0.1235]],
 "forces": [[-18.0, 18.0, 18.0], [-16.0, 7.0, 3.0], [-11.0, -26.0, -7.0], [14.0, 2.0, -13.0], [1.0, 10.0, 10.0], [-2.0, 0.0, -19.0], [23.0, 1.0, 21.0], [-17.0, 2.0, 16.0], [6.0, 26.0, -27.0], [-78.0, 11.0, 2.0], [117.0, 651.0, -469.0], [2602.0, 6615.0, -5116.0], [-3072.0, -7825.0, 6056.0], [350.0, 592.0, -488.0], [40.0, -69.0, 45.0], [7.0, 8.0, 1.0], [-3.0, -21.0, -25.0], [14.0, -9.0, 5.0], [5.0, 6.0, 3.0], [1.0, 7.0, -2.0], [8.0, 3.0, 1.0], [-1.0, 3.0, 3.0], [-3.0, -2.0, 0.0], [-18.0, -1.0, -11.0], [6.0, 7.0, 6.0], [14.0, -2.0, -15.0], [18.0, 14.0, -14.0], [-1.0, -28.0, 17.0], [-9.0, -25.0, 20.0], [22.0, 25.0, -23.0]]}

# NCc1cccc(C(=O)O)c1

Energy above the relaxed shape: 124.6 kJ/mol

{"atoms": ["N", "C", "C", "C", "C", "C", "C", "C", "O", "O", "C", "H", "H", "H", "H", "H", "H", "H", "H", "H"],
 "positions": [[-0.3134, 0.0568, -0.0764], [-0.1814, 0.1006, -0.1103], [-0.078, 0.0147, -0.0586], [-0.0924, -0.1158, -0.0478], [0.0116, -0.2025, 0.006], [0.1316, -0.1428, 0.0547], [0.1429, -0.0098, 0.0533], [0.2702, 0.0529, 0.1056], [0.2882, 0.1731, 0.1075], [0.3548, -0.0296, 0.1609], [0.0453, 0.0752, -0.0008], [-0.3271, 0.083, 0.0292], [-0.3795, 0.1134, -0.1169], [-0.1715, 0.0988, -0.2211], [-0.1541, 0.2084, -0.0858], [-0.1856, -0.1661, -0.0944], [-0.002, -0.3123, 0.0037], [0.204, -0.2077, 0.097], [0.4302, 0.0326, 0.1824], [0.0501, 0.1758, 0.0015]],
 "forces": [[643.0, -551.0, 4325.0], [213.0, 2488.0, -2078.0], [3862.0, 2978.0, 2476.0], [-437.0, -5719.0, -487.0], [-226.0, 1201.0, -400.0], [-2806.0, -3538.0, -703.0], [1073.0, 3464.0, -277.0], [-2272.0, 1631.0, -208.0], [143.0, -281.0, -328.0], [2213.0, 4.0, 517.0], [-2217.0, -4616.0, -855.0], [303.0, -986.0, -2277.0], [-1760.0, 1474.0, -1526.0], [-251.0, -27.0, 373.0], [-529.0, -1010.0, -6.0], [1534.0, 882.0, 1025.0], [112.0, 895.0, 126.0], [690.0, -194.0, 208.0], [-853.0, -1113.0, -16.0], [567.0, 3021.0, 110.0]]}

# C[C@@H](CCl)OC(=O)Cc1ccc(C#N)cc1

Energy above the relaxed shape: 104.1 kJ/mol

{"atoms": ["C", "C", "C", "Cl", "O", "C", "O", "C", "C", "C", "C", "C", "C", "N", "C", "C", "H", "H", "H", "H", "H", "H", "H", "H", "H", "H", "H", "H"],
 "positions": [[-0.251, 0.2506, -0.1607], [-0.1648, 0.2229, -0.0401], [-0.2294, 0.1338, 0.0642], [-0.2802, -0.0238, -0.0023], [-0.0438, 0.1614, -0.0885], [0.0633, 0.1699, -0.0077], [0.0655, 0.2314, 0.0958], [0.159, 0.0783, -0.0686], [0.1625, -0.0546, -0.0111], [0.071, -0.1412, -0.0711], [0.0533, -0.2697, -0.0224], [0.1277, -0.3128, 0.0876], [0.1096, -0.4457, 0.1386], [0.0947, -0.5528, 0.1801], [0.2192, -0.2269, 0.1485], [0.2358, -0.0983, 0.0991], [-0.2001, 0.3192, -0.2279], [-0.273, 0.1584, -0.2139], [-0.345, 0.2959, -0.1291], [-0.1376, 0.3155, 0.0108], [-0.16, 0.1135, 0.1452], [-0.3183, 0.1821, 0.1039], [0.1763, 0.0893, -0.17], [0.2702, 0.1306, -0.0247], [0.0123, -0.107, -0.1552], [-0.0178, -0.3366, -0.0684], [0.2763, -0.2609, 0.2336], [0.3059, -0.0312, 0.1467]],
 "forces": [[-33.0, 54.0, 7.0], [-21.0, 55.0, -84.0], [-1.0, -3.0, -5.0], [7.0, 6.0, 7.0], [-965.0, 546.0, 61.0], [-1709.0, -36.0, -20.0], [398.0, -205.0, -284.0], [6789.0, 3059.0, 3613.0], [-1247.0, -1630.0, -219.0], [-16.0, -696.0, 246.0], [-24.0, -110.0, -44.0], [-50.0, -5.0, -44.0], [-3.0, 6.0, 7.0], [6.0, 3.0, -7.0], [-12.0, 25.0, -60.0], [84.0, 336.0, -65.0], [-7.0, -15.0, 10.0], [-4.0, -12.0, -8.0], [3.0, -5.0, -17.0], [-7.0, 3.0, -7.0], [-2.0, -6.0, 7.0], [7.0, -4.0, -11.0], [-545.0, -174.0, -1958.0], [-2642.0, -1204.0, -1151.0], [0.0, 1.0, 32.0], [-16.0, -37.0, 5.0], [4.0, 16.0, -5.0], [5.0, 33.0, -8.0]]}

# C[Si](C)(C)NC(N)=O

Energy above the relaxed shape: 27.2 kJ/mol

{"atoms": ["C", "Si", "C", "C", "N", "C", "N", "O", "H", "H", "H", "H", "H", "H", "H", "H", "H", "H", "H", "H"],
 "positions": [[0.1043, -0.1138, -0.1391], [0.0689, 0.0079, -0.0052], [0.155, 0.1725, -0.0446], [0.1191, -0.0558, 0.16], [-0.102, 0.0506, -0.0091], [-0.1997, -0.0416, 0.012], [-0.3294, -0.0022, 0.0085], [-0.1733, -0.1621, 0.0327], [0.0504, -0.2062, -0.1228], [0.0787, -0.0753, -0.2345], [0.2157, -0.14, -0.1438], [0.1205, 0.2127, -0.1347], [0.1343, 0.2468, 0.0373], [0.2607, 0.163, -0.0419], [0.0586, -0.1455, 0.1841], [0.0968, 0.0143, 0.2397], [0.222, -0.0809, 0.1611], [-0.1307, 0.1417, -0.0366], [-0.3986, -0.0661, 0.0397], [-0.3455, 0.0962, 0.0256]],
 "forces": [[1826.0, -761.0, 633.0], [254.0, 584.0, -349.0], [-918.0, -255.0, 2616.0], [-1570.0, -413.0, 284.0], [167.0, -248.0, 162.0], [335.0, -2768.0, 512.0], [95.0, 1783.0, -323.0], [74.0, 1542.0, -270.0], [-141.0, -157.0, 35.0], [-317.0, 389.0, -945.0], [-1352.0, 369.0, 153.0], [-292.0, 636.0, -1446.0], [-71.0, -568.0, -675.0], [953.0, -227.0, -351.0], [399.0, 285.0, -250.0], [147.0, 289.0, 88.0], [1028.0, -260.0, 101.0], [-182.0, 546.0, -120.0], [-145.0, -401.0, 213.0], [-289.0, -363.0, -68.0]]}

# C=C/C=N\C(C)=O

Energy above the relaxed shape: 96.6 kJ/mol

{"atoms": ["C", "C", "C", "N", "C", "C", "O", "H", "H", "H", "H", "H", "H", "H"],
 "positions": [[-0.0842, 0.2621, 0.0089], [-0.0233, 0.1438, -0.0037], [-0.0168, 0.0511, 0.1091], [0.0338, -0.0659, 0.1092], [0.0971, -0.117, -0.0056], [0.025, -0.2338, -0.0669], [0.2039, -0.0758, -0.0444], [-0.09, 0.3318, -0.0734], [-0.1293, 0.2915, 0.1027], [0.0234, 0.1144, -0.0967], [-0.0615, 0.0859, 0.2021], [0.0713, -0.259, -0.1617], [0.0312, -0.3188, 0.0009], [-0.1122, -0.2035, -0.0845]],
 "forces": [[21.0, -21.0, -41.0], [-3.0, -6.0, 20.0], [-8.0, 17.0, -4.0], [52.0, -28.0, -16.0], [-417.0, 155.0, 84.0], [-3381.0, 806.0, -428.0], [46.0, -81.0, -78.0], [-1.0, 0.0, 7.0], [-13.0, 9.0, 26.0], [-4.0, 1.0, -5.0], [10.0, -11.0, 1.0], [-235.0, 47.0, -98.0], [-303.0, 44.0, -9.0], [4239.0, -932.0, 539.0]]}

# C=C(C)/C=C/C=C\C(=O)OC

Energy above the relaxed shape: 820.1 kJ/mol

{"atoms": ["C", "C", "C", "C", "C", "C", "C", "C", "O", "O", "C", "H", "H", "H", "H", "H", "H", "H", "H", "H", "H", "H", "H"],
 "positions": [[0.3948, 0.0655, 0.1343], [0.2658, 0.0486, 0.0736], [0.259, 0.1421, -0.0492], [0.1657, -0.0179, 0.1248], [0.0456, -0.0251, 0.0456], [-0.0359, -0.1104, 0.1034], [-0.1836, -0.1337, 0.0626], [-0.2189, -0.0641, -0.0542], [-0.1804, 0.0211, -0.1093], [-0.3548, -0.0853, -0.1036], [-0.415, -0.0314, -0.1983], [0.4737, 0.122, 0.1093], [0.4073, -0.0106, 0.2281], [0.1754, 0.237, -0.0318], [0.3557, 0.2085, -0.0627], [0.2396, 0.0928, -0.122], [0.1918, -0.0761, 0.2112], [0.0261, 0.0263, -0.0214], [-0.039, -0.1732, 0.1934], [-0.2586, -0.19, 0.1145], [-0.3532, -0.0461, -0.2909], [-0.5146, -0.0706, -0.1978], [-0.4215, 0.073, -0.1731]],
 "forces": [[-4940.0, -5611.0, 3412.0], [7763.0, 6116.0, -1568.0], [1238.0, 8877.0, 9239.0], [-3284.0, -1681.0, -1392.0], [7056.0, -7057.0, 12830.0], [-10221.0, -4316.0, 967.0], [4749.0, 527.0, 645.0], [-9487.0, -6669.0, 2577.0], [8583.0, 10966.0, -6315.0], [2989.0, -8069.0, 9394.0], [-965.0, 3573.0, -4998.0], [2286.0, 1875.0, -1214.0], [124.0, 2005.0, -1986.0], [1820.0, -2861.0, -537.0], [-1680.0, -1779.0, 256.0], [-2417.0, -5278.0, -9042.0], [-780.0, -427.0, 325.0], [-2816.0, 8084.0, -10838.0], [1864.0, 685.0, -89.0], [241.0, -356.0, 217.0], [-1143.0, 417.0, -164.0], [-633.0, -267.0, -856.0], [-348.0, 1248.0, -864.0]]}